# Bonds broken and formed (calculated, gas phase, 298.15 K, bond dissociation enthalpies in kJ/mol, ±2 kJ/mol)

O=C(Cl)CC(F)F + hydrogen ([H][H]) → acetyl chloride (CC(=O)Cl) + FCF; broken C-C in O=C(Cl)CC(F)F 369, H-H in hydrogen ([H][H]) 435; formed C-H in acetyl chloride (CC(=O)Cl) 410, C-H in FCF 425; ΔH 804 - 835 = -31 kJ/mol

CCc1cc(Br)ncn1 + hydrogen sulfide (S) → CCc1cc(Br)nc(S)n1 + hydrogen ([H][H]); broken C-H in CCc1cc(Br)ncn1 456, S-H in hydrogen sulfide (S) 380; formed C-S in CCc1cc(Br)nc(S)n1 366, H-H in hydrogen ([H][H]) 435; ΔH 836 - 801 = 35 kJ/mol